**Deprotonation enthalpies (computed, gas phase, 298.15 K, ±0.6 kcal/mol)**

COC(=O)c1nc2ccc(Br)cc2[nH]1

ion formed: atom, deprotonation enthalpy (kcal/mol)
- COC(=O)c1nc2ccc(Br)cc2[n-]1: N, 331.4

CS(=O)(=O)CNC(=O)c1cccc(O)c1

- CS(=O)(=O)C[N-]C(=O)c1cccc(O)c1: N, 335.4
- CS(=O)(=O)CNC(=O)c1cccc([O-])c1: O, 336.4
- [CH2-]S(=O)(=O)CNC(=O)c1cccc(O)c1: C, 357.1
- CS(=O)(=O)[CH-]NC(=O)c1cccc(O)c1: C, 359.3

Nc1ccc(CSCc2ccccc2)cc1

- [NH-]c1ccc(CSCc2ccccc2)cc1: N, 361.4

CC1CN(S(C)(=O)=O)CCO1

- [CH2-]S(=O)(=O)N1CCOC(C)C1: C, 364.3

CC(=O)Nc1cccc2scnc12

- CC(=O)[N-]c1cccc2scnc12: N, 350.9
- [CH2-]C(=O)Nc1cccc2scnc12: C, 365.7

CCc1cccnc1S

- CCc1cccnc1[S-]: S, 339.5